## Conformers (computed, isolated molecules, atoms numbered as in the SMILES, hydrogens last, ±0.4 kJ/mol)

### C=CC/C=C\c1cccc(C(=O)O)c1

conformer,shape,relative energy (kJ/mol)
1,C1-C2-C3-C4 -9°; C2-C3-C4-C5 103°; C4-C5-C6-C7 144°; C9-C10-C11-O12 0°; C10-C11-O13-H25 -180°,0.00
2,C1-C2-C3-C4 -9°; C2-C3-C4-C5 105°; C4-C5-C6-C7 -39°; C9-C10-C11-O12 2°; C10-C11-O13-H25 -180°,0.18
3,C1-C2-C3-C4 115°; C2-C3-C4-C5 110°; C4-C5-C6-C7 140°; C9-C10-C11-O12 -179°; C10-C11-O13-H25 -180°,2.92
4,C1-C2-C3-C4 -117°; C2-C3-C4-C5 -108°; C4-C5-C6-C7 -141°; C9-C10-C11-O12 0°; C10-C11-O13-H25 -180°,3.02

### CC(=O)NCC(=O)OCC(N)=O

conformer,shape,relative energy (kJ/mol)
1,C1-C2-N4-C5 174°; C2-N4-C5-C6 -58°; N4-C5-C6-O7 -39°; C5-C6-O8-C9 -179°; C6-O8-C9-C10 87°; hydrogen bond N11-H···O3 2.03 Å,0.00
2,C1-C2-N4-C5 -174°; C2-N4-C5-C6 64°; N4-C5-C6-O7 -170°; C5-C6-O8-C9 -177°; C6-O8-C9-C10 90°; hydrogen bond N11-H···O3 1.98 Å,2.35
3,C1-C2-N4-C5 179°; C2-N4-C5-C6 -177°; N4-C5-C6-O7 1°; C5-C6-O8-C9 180°; C6-O8-C9-C10 -176°,13.00
4,C1-C2-N4-C5 -178°; C2-N4-C5-C6 174°; N4-C5-C6-O7 -2°; C5-C6-O8-C9 176°; C6-O8-C9-C10 88°; hydrogen bond N11-H···O7 2.10 Å,16.66